**Enthalpies of isomers, computed (isolated molecules, 298.15 K)**

**C13H18O2S (±0.7 kcal/mol)**

isomer: ΔH relative to the lowest isomer listed (kcal/mol)
CS(=O)(=O)[C@H]1CCC[C@@H](c2ccccc2)C1: 0.0
CS(=O)(=O)[C@H]1CCC[C@@H]1Cc1ccccc1: 2.8
COc1ccc(CC(=O)SCC(C)C)cc1: 5.9
CC(C)(C)c1cccc(/C=C/S(C)(=O)=O)c1: 16.5
C[S@](=O)[C@@H]1CC[C@H](Oc2ccccc2)CC1: 20.8
COc1ccc([C@H]2CC[C@@H]([S@](C)=O)C2)cc1: 26.4
c1cc(CO[C@H]2CC[C@@H]3SCCC[C@@H]23)co1: 26.6

**C14H16O2 (±0.3 kcal/mol)**

C=CO[C@H](/C=C/CC(C)=O)c1ccccc1: 0.0
C=CO[C@H](/C=C\CC(C)=O)c1ccccc1: 1.3

**C9H18ClNO2S2 (±0.2 kcal/mol)**

CS[C@]1(C)CC[C@@H](Cl)[C@H](OCS)[C@H]1NO: 0.0
CS[C@]1(C)CC[C@H](Cl)[C@@H](OCS)[C@H]1NO: 0.3
CS[C@]1(C)CC[C@H](Cl)[C@H](OCS)[C@@H]1NO: 3.8
CS[C@]1(C)CC[C@H](Cl)[C@@H](OCS)[C@@H]1NO: 4.2

**C11H9NO2 (±0.2 kcal/mol)**

CC(=O)O/C=C\c1cccc(C#N)c1: 0.0
CC(=O)O/C=C/c1cccc(C#N)c1: 0.6

**C16H29N3O2 (±0.3 kcal/mol)**

C=C[C@H]1CNCO[C@H]1[C@@H](CCC1CCNCC1)NC(C)=O: 0.0
C=C[C@H]1CNCO[C@@H]1[C@@H](CCC1CCNCC1)NC(C)=O: 2.3
C=C[C@H]1CNCO[C@H]1[C@H](CCC1CCNCC1)NC(C)=O: 2.7
C=C[C@H]1CNCO[C@@H]1[C@H](CCC1CCNCC1)NC(C)=O: 6.8

**C11H12O3 (±0.2 kcal/mol)**

O=C(/C=C(\O)CO)Cc1ccccc1: 0.0
O=C(/C=C(/O)CO)Cc1ccccc1: 6.6

**C12H22N2O6 (±0.3 kcal/mol)**

COC(=O)ONCN1CCCC[C@H](CO)[C@H]1C(=O)OC: 0.0
COC(=O)ONCN1CCCC[C@H](CO)[C@@H]1C(=O)OC: 0.5

**C9H12N2O2S (±0.6 kcal/mol)**

NS(=O)(=O)c1ccc2c(c1)NCCC2: 0.0
CC(=O)c1c(/C=C/NO)csc1CN: 55.2
CC(C)C#Cn1cccc1S(N)(=O)=O: 57.6